**Tautomers, computed (isolated molecules, 298.15 K, machine-learned potential, ±2 kJ/mol)**

| tautomer A | tautomer B | ΔH (A to B) (kJ/mol) | ΔG (A to B) (kJ/mol) | B at equilibrium (%) |
| --- | --- | --- | --- | --- |
| CC(=O)OCC(=O)C=C(O)C1CC1 | C=C(O)OCC(O)=CC(=O)C1CC1 | 112.6 | 114.0 | <1 |
| CC(=O)OCC(=O)C=C(O)C1CC1 | CC(=O)OCC(O)=CC(=O)C1CC1 | -9.0 | -11.2 | 99 |
| CC(=O)OCC(=O)C=C(O)C1CC1 | C=C(O)OCC(=O)CC(O)=C1CC1 | 208.3 | 207.5 | <1 |
| CC(=O)OCC(=O)C=C(O)C1CC1 | CC(=O)OC=C(O)C=C(O)C1CC1 | 70.9 | 70.5 | <1 |